## Enthalpies of homolysis (calculated, gas phase, 298.15 K, ±0.5 kcal/mol)

### Clc1ncc[nH]1

bond: radicals formed | enthalpy of homolysis (kcal/mol)
N-H: ClC1=NC=C[N]1 + hydrogen atom, [H] | 92.4
C-Cl: chlorine atom, [Cl] + [c]1ncc[nH]1 | 99.0
C-H: Clc1n[c]c[nH]1 + hydrogen atom, [H] | 118.1
C-H: Clc1nc[c][nH]1 + hydrogen atom, [H] | 120.6

### CC(=O)Nc1ccc(C(=O)O)nn1

C-N: acetyl radical, C[C]=O + [NH]c1ccc(C(=O)O)nn1 | 89.7
C-C: methyl radical, [CH3] + O=[C]Nc1ccc(C(=O)O)nn1 | 90.2
C-H: [CH2]C(=O)Nc1ccc(C(=O)O)nn1 + hydrogen atom, [H] | 98.0
C-C: CC(=O)Nc1cc[c]nn1 + O=[C]O | 104.4
N-H: CC(=O)[N]c1ccc(C(=O)O)nn1 + hydrogen atom, [H] | 108.0
C-O: CC(=O)Nc1ccc([C]=O)nn1 + hydroxyl radical, [OH] | 112.6
O-H: CC(=O)Nc1ccc(C([O])=O)nn1 + hydrogen atom, [H] | 113.1
C-H: CC(=O)Nc1[c]cc(C(=O)O)nn1 + hydrogen atom, [H] | 113.5
C-N: CC([NH])=O + O=C(O)c1cc[c]nn1 | 113.6
C-H: CC(=O)Nc1c[c]c(C(=O)O)nn1 + hydrogen atom, [H] | 115.0